Enthalpies of isomers (calculated, gas phase, 298.15 K)

C16H20F3N3O (±1 kcal/mol)

{"isomer": "O=C(Nc1ccccc1)N[C@@H]1C[C@H]2CCC[C@H]2N(C(F)(F)F)C1", "relative_enthalpy_kcal_per_mol": 0.0}
{"isomer": "C[C@@H](CC(F)(F)F)C[C@](C)(c1ccnc2ccnnc12)[C@H](C)O", "relative_enthalpy_kcal_per_mol": 40.2}

C3H7BrN2O (±0.17 kcal/mol)

{"isomer": "NC/C(CBr)=N\\O", "relative_enthalpy_kcal_per_mol": 0.0}
{"isomer": "NC/C(CBr)=N/O", "relative_enthalpy_kcal_per_mol": 0.5}

C6H10N2O2 (±0.2 kcal/mol)

{"isomer": "NC/C=C/C(=O)CC(N)=O", "relative_enthalpy_kcal_per_mol": 0.0}
{"isomer": "NC/C=C\\C(=O)CC(N)=O", "relative_enthalpy_kcal_per_mol": 2.1}

C10H11NOS (±0.2 kcal/mol)

{"isomer": "C[S@@](=O)/C=C/C=N/c1ccccc1", "relative_enthalpy_kcal_per_mol": 0.0}
{"isomer": "C[S@@](=O)/C=C\\C=N\\c1ccccc1", "relative_enthalpy_kcal_per_mol": 1.7}
{"isomer": "C[S@@](=O)/C=C/C=N\\c1ccccc1", "relative_enthalpy_kcal_per_mol": 2.5}
{"isomer": "C[S@@](=O)/C=C\\C=N/c1ccccc1", "relative_enthalpy_kcal_per_mol": 5.5}

C11H10F3NO (±0.3 kcal/mol)

{"isomer": "NCC(=O)/C=C/c1ccc(C(F)(F)F)cc1", "relative_enthalpy_kcal_per_mol": 0.0}
{"isomer": "NCC(=O)/C=C\\c1ccc(C(F)(F)F)cc1", "relative_enthalpy_kcal_per_mol": 4.5}

C11H19NO3 (±0.2 kcal/mol)

{"isomer": "COC(=O)[C@@H]1CC[C@@H](C(C)=O)[C@H](CN)C1", "relative_enthalpy_kcal_per_mol": 0.0}
{"isomer": "COC(=O)[C@@H]1CC[C@H](C(C)=O)[C@@H](CN)C1", "relative_enthalpy_kcal_per_mol": 0.7}
{"isomer": "COC(=O)[C@@H]1CC[C@H](C(C)=O)[C@H](CN)C1", "relative_enthalpy_kcal_per_mol": 2.4}
{"isomer": "COC(=O)[C@@H]1CC[C@@H](C(C)=O)[C@@H](CN)C1", "relative_enthalpy_kcal_per_mol": 3.8}